## Bonds broken and formed (calculated, gas phase, 298.15 K, bond dissociation enthalpies in kJ/mol, machine-learned potential, ±2 kJ/mol)

CN(C)CC=CCS + ammonia (N) → NCC=CCS + dimethylamine (CNC); broken C-N in CN(C)CC=CCS 272, N-H in ammonia (N) 449; formed C-N in NCC=CCS 296, N-H in dimethylamine (CNC) 393; ΔH 721 - 689 = 32 kJ/mol

COCC=CCC(C)C + chloromethane (CCl) → CC=CCC(C)C + COCCl; broken C-C in COCC=CCC(C)C 408, C-Cl in chloromethane (CCl) 350; formed C-C in CC=CCC(C)C 425, C-Cl in COCCl 349; ΔH 758 - 774 = -16 kJ/mol

COCC=CCOC + hydrogen bromide (Br) → COCBr + C=CCOC; broken C-C in COCC=CCOC 407, Br-H in hydrogen bromide (Br) 365; formed C-Br in COCBr 290, C-H in C=CCOC 465; ΔH 772 - 755 = 17 kJ/mol